# Electron affinities of radicals, calculated (isolated molecules, 298.15 K, ±2 kJ/mol)

radical: anion; electron affinity (kJ/mol)
N#Cc1c[nH]c2cc([S])ccc12: N#Cc1c[nH]c2cc([S-])ccc12; 251.3
[NH]C(=O)C1CN(Br)CCO1: [NH-]C(=O)C1CN(Br)CCO1; 304.0
N#CC1=C[N]c2cc(S)ccc21: N#Cc1c[n-]c2cc(S)ccc12; 321.9